**Conformers, computed (isolated molecules, atoms numbered as in the SMILES, hydrogens last, machine-learned potential, ±0.1 kcal/mol)**

CC(=O)NC1([Si](C)(C)C)CCCCC1

| conformer | shape | relative energy (kcal/mol) |
| --- | --- | --- |
| 1 | C1-C2-N4-C5 -176°; C2-N4-C5-Si6 -55°; N4-C5-Si6-C7 -28°; N4 on C5 axial; Si6 on C5 equatorial | 0.00 |
| 2 | C1-C2-N4-C5 178°; C2-N4-C5-Si6 77°; N4-C5-Si6-C7 -71°; N4 on C5 axial; Si6 on C5 equatorial | 1.42 |
| 3 | C1-C2-N4-C5 -178°; C2-N4-C5-Si6 -52°; N4-C5-Si6-C7 -148° | 5.54 |
| 4 | C1-C2-N4-C5 16°; C2-N4-C5-Si6 80°; N4-C5-Si6-C7 53°; N4 on C5 axial; Si6 on C5 equatorial | 6.24 |

CC(=O)N[C@@]1([Si](C)(C)C)NCc2ncnnc2N1

| conformer | shape | relative energy (kcal/mol) |
| --- | --- | --- |
| 1 | C1-C2-N4-C5 -174°; C2-N4-C5-Si6 60°; N4-C5-Si6-C7 25° | 0.00 |
| 2 | C1-C2-N4-C5 -179°; C2-N4-C5-Si6 -74°; N4-C5-Si6-C7 -47°; hydrogen bond N10-H···O3 2.18 Å | 1.06 |
| 3 | C1-C2-N4-C5 -171°; C2-N4-C5-Si6 -59°; N4-C5-Si6-C7 98° | 3.85 |
| 4 | C1-C2-N4-C5 -177°; C2-N4-C5-Si6 74°; N4-C5-Si6-C7 -66°; hydrogen bond N18-H···O3 2.19 Å | 3.90 |
| 5 | C1-C2-N4-C5 175°; C2-N4-C5-Si6 58°; N4-C5-Si6-C7 25° | 3.99 |

CC(=O)N[C@@]1([Si](C)(C)CN(N)CN)OCO[C@@H]2CCC[C@H]21

| conformer | shape | relative energy (kcal/mol) |
| --- | --- | --- |
| 1 | C1-C2-N4-C5 180°; C2-N4-C5-Si6 124°; N4-C5-Si6-C7 -59°; C5-Si6-C9-N10 -74°; Si6-C9-N10-N11 79°; N4 on C5 axial; Si6 on C5 equatorial; C18 on C17 equatorial; C20 on C21 equatorial; hydrogen bond N11-H···O14 2.12 Å | 0.00 |
| 2 | C1-C2-N4-C5 -178°; C2-N4-C5-Si6 36°; N4-C5-Si6-C7 40°; C5-Si6-C9-N10 161°; Si6-C9-N10-N11 -79° | 0.23 |
| 3 | C1-C2-N4-C5 -177°; C2-N4-C5-Si6 41°; N4-C5-Si6-C7 146°; C5-Si6-C9-N10 87°; Si6-C9-N10-N11 168° | 0.99 |
| 4 | C1-C2-N4-C5 -177°; C2-N4-C5-Si6 46°; N4-C5-Si6-C7 142°; C5-Si6-C9-N10 -51°; Si6-C9-N10-N11 173° | 2.23 |
| 5 | C1-C2-N4-C5 -170°; C2-N4-C5-Si6 37°; N4-C5-Si6-C7 146°; C5-Si6-C9-N10 70°; Si6-C9-N10-N11 -72° | 2.75 |

CC(=O)N[C@@]1([Si](C)(C)CN(N)CN)OCO[C@H]2CCC[C@@H]21

| conformer | shape | relative energy (kcal/mol) |
| --- | --- | --- |
| 1 | C1-C2-N4-C5 -170°; C2-N4-C5-Si6 81°; N4-C5-Si6-C7 171°; C5-Si6-C9-N10 111°; Si6-C9-N10-N11 -70° | 0.00 |
| 2 | C1-C2-N4-C5 -175°; C2-N4-C5-Si6 85°; N4-C5-Si6-C7 176°; C5-Si6-C9-N10 -149°; Si6-C9-N10-N11 -59° | 0.12 |
| 3 | C1-C2-N4-C5 -177°; C2-N4-C5-Si6 -174°; N4-C5-Si6-C7 -166°; C5-Si6-C9-N10 66°; Si6-C9-N10-N11 83° | 0.90 |
| 4 | C1-C2-N4-C5 -174°; C2-N4-C5-Si6 85°; N4-C5-Si6-C7 59°; C5-Si6-C9-N10 -29°; Si6-C9-N10-N11 174° | 1.13 |
| 5 | C1-C2-N4-C5 -174°; C2-N4-C5-Si6 86°; N4-C5-Si6-C7 -59°; C5-Si6-C9-N10 155°; Si6-C9-N10-N11 57° | 1.22 |